## Bond lengths and angles (computed, gas phase, atoms numbered as in the SMILES, hydrogens last)

### C=C(/C=N/O)[C@H]1S[C@](Br)(C#N)[C@]1(F)S(C)(=O)=O

bond	length (Å)
C1=C2	1.339
C2-C3	1.456
C3=N4	1.278
N4-O5	1.390
C2-C6	1.499
C6-S7	1.846
S7-C8	1.828
C8-Br9	1.939
C8-C10	1.454
C10#N11	1.157
C8-C12	1.563
C12-F13	1.358
C12-S14	1.826
S14-C15	1.761
S14=O16	1.431
S14=O17	1.429
C12-C6	1.540

angle	value (degrees)
C1-C2-C3	119.7
C1-C2-C6	124.2
C3-C2-C6	116.0
C2-C3-N4	119.0
C3-N4-O5	111.3
C2-C6-S7	116.5
C2-C6-C12	119.2
S7-C6-C12	90.8
C6-S7-C8	77.5
S7-C8-Br9	116.1
S7-C8-C10	112.4
S7-C8-C12	90.8
Br9-C8-C10	106.8
Br9-C8-C12	114.2

### C=C(/C=N/O)[C@H]1S[C@@](Br)(C#N)[C@@]1(F)S(C)(=O)=O

bond	length (Å)
C1=C2	1.338
C2-C3	1.458
C3=N4	1.278
N4-O5	1.392
C2-C6	1.499
C6-S7	1.835
S7-C8	1.809
C8-Br9	1.961
C8-C10	1.451
C10#N11	1.157
C8-C12	1.559
C12-F13	1.359
C12-S14	1.841
S14-C15	1.763
S14=O16	1.429
S14=O17	1.429
C12-C6	1.543

angle	value (degrees)
C1-C2-C3	120.5
C1-C2-C6	123.1
C3-C2-C6	116.4
C2-C3-N4	119.4
C3-N4-O5	110.7
C2-C6-S7	117.1
C2-C6-C12	121.6
S7-C6-C12	90.3
C6-S7-C8	77.6
S7-C8-Br9	113.3
S7-C8-C10	115.9
S7-C8-C12	90.7
Br9-C8-C10	106.3
Br9-C8-C12	110.2

### C[C@H](CC#N)N(C)C

bond	length (Å)
C1-C2	1.527
C2-C3	1.535
C3-C4	1.461
C4#N5	1.156
C2-N6	1.463
N6-C7	1.453
N6-C8	1.452

angle	value (degrees)
C1-C2-C3	111.1
C1-C2-N6	115.7
C3-C2-N6	108.6
C2-C3-C4	111.6
C3-C4-N5	178.4
C2-N6-C7	114.3
C2-N6-C8	111.9
C7-N6-C8	110.0